Conformers, computed (isolated molecules, atoms numbered as in the SMILES, hydrogens last, ±0.4 kJ/mol)

**CCC[C@@H](CC=O)c1ccc(C(F)(F)F)cc1**

| conformer | shape | energy above the lowest (kJ/mol) |
| --- | --- | --- |
| 1 | C1-C2-C3-C4 -178°; C2-C3-C4-C5 177°; C3-C4-C5-C6 -165°; C4-C5-C6-O7 10°; C3-C4-C8-C9 124° | 0.00 |
| 2 | C1-C2-C3-C4 -178°; C2-C3-C4-C5 174°; C3-C4-C5-C6 -73°; C4-C5-C6-O7 -6°; C3-C4-C8-C9 119° | 0.22 |
| 3 | C1-C2-C3-C4 179°; C2-C3-C4-C5 72°; C3-C4-C5-C6 -163°; C4-C5-C6-O7 11°; C3-C4-C8-C9 130° | 3.80 |
| 4 | C1-C2-C3-C4 -178°; C2-C3-C4-C5 176°; C3-C4-C5-C6 -175°; C4-C5-C6-O7 111°; C3-C4-C8-C9 -60° | 4.56 |
| 5 | C1-C2-C3-C4 -62°; C2-C3-C4-C5 179°; C3-C4-C5-C6 -65°; C4-C5-C6-O7 125°; C3-C4-C8-C9 119° | 5.06 |

**CCC[C@@H](CO)CC=O**

| conformer | shape | energy above the lowest (kJ/mol) |
| --- | --- | --- |
| 1 | C1-C2-C3-C4 177°; C2-C3-C4-C5 57°; C3-C4-C5-O6 41°; C4-C5-O6-H20 52°; C3-C4-C7-C8 -66°; hydrogen bond O6-H···O9 1.88 Å | 0.00 |
| 2 | C1-C2-C3-C4 -175°; C2-C3-C4-C5 171°; C3-C4-C5-O6 -172°; C4-C5-O6-H20 -86°; C3-C4-C7-C8 172° | 3.82 |
| 3 | C1-C2-C3-C4 -176°; C2-C3-C4-C5 167°; C3-C4-C5-O6 -64°; C4-C5-O6-H20 -73°; C3-C4-C7-C8 163° | 4.13 |
| 4 | C1-C2-C3-C4 60°; C2-C3-C4-C5 144°; C3-C4-C5-O6 171°; C4-C5-O6-H20 46°; C3-C4-C7-C8 153°; hydrogen bond O6-H···O9 2.21 Å | 5.46 |
| 5 | C1-C2-C3-C4 179°; C2-C3-C4-C5 -64°; C3-C4-C5-O6 -171°; C4-C5-O6-H20 69°; C3-C4-C7-C8 62° | 8.14 |

**CN(C)[C@@H](CBr)CC=O**

| conformer | shape | energy above the lowest (kJ/mol) |
| --- | --- | --- |
| 1 | C1-N2-C4-C5 -59°; N2-C4-C5-Br6 85°; N2-C4-C7-C8 164°; C4-C7-C8-O9 -5° | 0.00 |
| 2 | C1-N2-C4-C5 -76°; N2-C4-C5-Br6 89°; N2-C4-C7-C8 166°; C4-C7-C8-O9 -8° | 2.46 |
| 3 | C1-N2-C4-C5 157°; N2-C4-C5-Br6 -177°; N2-C4-C7-C8 144°; C4-C7-C8-O9 -48° | 3.27 |
| 4 | C1-N2-C4-C5 62°; N2-C4-C5-Br6 78°; N2-C4-C7-C8 49°; C4-C7-C8-O9 -134° | 4.08 |
| 5 | C1-N2-C4-C5 -73°; N2-C4-C5-Br6 -63°; N2-C4-C7-C8 159°; C4-C7-C8-O9 107° | 5.85 |

**CN(C)[C@@H](CC=O)CC(F)F**

| conformer | shape | energy above the lowest (kJ/mol) |
| --- | --- | --- |
| 1 | C1-N2-C4-C5 -49°; N2-C4-C5-C6 -163°; C4-C5-C6-O7 -114°; N2-C4-C8-C9 61°; C4-C8-C9-F10 63° | 0.00 |
| 2 | C1-N2-C4-C5 55°; N2-C4-C5-C6 -93°; C4-C5-C6-O7 -10°; N2-C4-C8-C9 -52°; C4-C8-C9-F10 174° | 5.02 |
| 3 | C1-N2-C4-C5 -54°; N2-C4-C5-C6 73°; C4-C5-C6-O7 62°; N2-C4-C8-C9 62°; C4-C8-C9-F10 63° | 5.57 |
| 4 | C1-N2-C4-C5 -68°; N2-C4-C5-C6 -146°; C4-C5-C6-O7 -122°; N2-C4-C8-C9 172°; C4-C8-C9-F10 -173° | 7.56 |
| 5 | C1-N2-C4-C5 -164°; N2-C4-C5-C6 -149°; C4-C5-C6-O7 7°; N2-C4-C8-C9 -178°; C4-C8-C9-F10 76° | 9.43 |

**CN(C)[C@@H](CC=O)CCCl**

| conformer | shape | energy above the lowest (kJ/mol) |
| --- | --- | --- |
| 1 | C1-N2-C4-C5 -54°; N2-C4-C5-C6 -158°; C4-C5-C6-O7 5°; N2-C4-C8-C9 56°; C4-C8-C9-Cl10 179° | 0.00 |
| 2 | C1-N2-C4-C5 71°; N2-C4-C5-C6 -163°; C4-C5-C6-O7 -119°; N2-C4-C8-C9 53°; C4-C8-C9-Cl10 176° | 3.29 |
| 3 | C1-N2-C4-C5 -55°; N2-C4-C5-C6 73°; C4-C5-C6-O7 63°; N2-C4-C8-C9 177°; C4-C8-C9-Cl10 -55° | 4.79 |
| 4 | C1-N2-C4-C5 -55°; N2-C4-C5-C6 -144°; C4-C5-C6-O7 5°; N2-C4-C8-C9 169°; C4-C8-C9-Cl10 -177° | 7.51 |
| 5 | C1-N2-C4-C5 160°; N2-C4-C5-C6 86°; C4-C5-C6-O7 9°; N2-C4-C8-C9 -178°; C4-C8-C9-Cl10 -57° | 9.92 |

**CN(C)[C@@H](CC=O)CP(C)C**

| conformer | shape | energy above the lowest (kJ/mol) |
| --- | --- | --- |
| 1 | C1-N2-C4-C5 164°; N2-C4-C5-C6 -48°; C4-C5-C6-O7 133°; N2-C4-C8-P9 163°; C4-C8-P9-C10 -179° | 0.00 |
| 2 | C1-N2-C4-C5 -69°; N2-C4-C5-C6 -141°; C4-C5-C6-O7 21°; N2-C4-C8-P9 179°; C4-C8-P9-C10 -176° | 1.87 |
| 3 | C1-N2-C4-C5 75°; N2-C4-C5-C6 -162°; C4-C5-C6-O7 -112°; N2-C4-C8-P9 58°; C4-C8-P9-C10 -92° | 2.31 |
| 4 | C1-N2-C4-C5 152°; N2-C4-C5-C6 -157°; C4-C5-C6-O7 3°; N2-C4-C8-P9 63°; C4-C8-P9-C10 64° | 7.50 |
| 5 | C1-N2-C4-C5 -69°; N2-C4-C5-C6 -48°; C4-C5-C6-O7 134°; N2-C4-C8-P9 139°; C4-C8-P9-C10 -60° | 8.42 |